Bond lengths and angles, calculated (gas phase, atoms numbered as in the SMILES, hydrogens last)

**C1C[C@@]23CCSC[C@@H]2OC[C@H]3N1**

bond: length (Å)
C1-C2: 1.533
C2-C3: 1.542
C3-C4: 1.527
C4-C5: 1.520
C5-S6: 1.804
S6-C7: 1.803
C7-C8: 1.513
C8-O9: 1.414
O9-C10: 1.427
C10-C11: 1.533
C11-N12: 1.460
N12-C1: 1.462
C8-C3: 1.537
C11-C3: 1.539

angle: value (degrees)
C2-C1-N12: 102.4
C1-C2-C3: 104.0
C2-C3-C4: 114.2
C2-C3-C8: 113.0
C2-C3-C11: 104.9
C4-C3-C8: 113.1
C4-C3-C11: 110.9
C8-C3-C11: 99.5
C3-C4-C5: 113.5
C4-C5-S6: 110.9
C5-S6-C7: 96.8
S6-C7-C8: 115.2
C7-C8-O9: 110.8
C7-C8-C3: 117.3

**C1C[C@@]23CCSC[C@H]2OC[C@@H]3N1**

bond: length (Å)
C1-C2: 1.569
C2-C3: 1.535
C3-C4: 1.529
C4-C5: 1.560
C5-S6: 1.841
S6-C7: 1.843
C7-C8: 1.497
C8-O9: 1.431
O9-C10: 1.446
C10-C11: 1.516
C11-N12: 1.449
N12-C1: 1.507
C8-C3: 1.539
C11-C3: 1.522

angle: value (degrees)
C2-C1-N12: 107.1
C1-C2-C3: 99.8
C2-C3-C4: 106.5
C2-C3-C8: 130.8
C2-C3-C11: 96.6
C4-C3-C8: 103.8
C4-C3-C11: 120.6
C8-C3-C11: 100.2
C3-C4-C5: 108.0
C4-C5-S6: 117.8
C5-S6-C7: 103.5
S6-C7-C8: 103.9
C7-C8-O9: 118.6
C7-C8-C3: 113.5

**C1C[C@@]23CCSC[C@H]2OC[C@H]3N1**

bond: length (Å)
C1-C2: 1.527
C2-C3: 1.553
C3-C4: 1.521
C4-C5: 1.528
C5-S6: 1.815
S6-C7: 1.815
C7-C8: 1.505
C8-O9: 1.418
O9-C10: 1.429
C10-C11: 1.553
C11-N12: 1.456
N12-C1: 1.462
C8-C3: 1.527
C11-C3: 1.546

angle: value (degrees)
C2-C1-N12: 102.0
C1-C2-C3: 105.7
C2-C3-C4: 111.7
C2-C3-C8: 113.8
C2-C3-C11: 102.7
C4-C3-C8: 110.0
C4-C3-C11: 117.2
C8-C3-C11: 101.0
C3-C4-C5: 110.1
C4-C5-S6: 113.8
C5-S6-C7: 100.6
S6-C7-C8: 108.2
C7-C8-O9: 113.6
C7-C8-C3: 115.2

**C1C[C@@]23CCSCC[C@H]2CC[C@@H]3N1**

bond: length (Å)
C1-C2: 1.575
C2-C3: 1.536
C3-C4: 1.536
C4-C5: 1.535
C5-S6: 1.821
S6-C7: 1.818
C7-C8: 1.536
C8-C9: 1.512
C9-C10: 1.547
C10-C11: 1.546
C11-C12: 1.511
C12-N13: 1.451
N13-C1: 1.492
C9-C3: 1.554
C12-C3: 1.536

angle: value (degrees)
C2-C1-N13: 108.6
C1-C2-C3: 101.8
C2-C3-C4: 108.1
C2-C3-C9: 128.0
C2-C3-C12: 96.3
C4-C3-C9: 107.1
C4-C3-C12: 115.7
C9-C3-C12: 101.6
C3-C4-C5: 112.8
C4-C5-S6: 119.6
C5-S6-C7: 102.6
S6-C7-C8: 115.2
C7-C8-C9: 110.1
C8-C9-C10: 119.1

**C1C[C@@]23CCSCC[C@H]2CC[C@H]3N1**

bond: length (Å)
C1-C2: 1.521
C2-C3: 1.545
C3-C4: 1.533
C4-C5: 1.524
C5-S6: 1.809
S6-C7: 1.809
C7-C8: 1.528
C8-C9: 1.522
C9-C10: 1.528
C10-C11: 1.523
C11-C12: 1.526
C12-N13: 1.466
N13-C1: 1.456
C9-C3: 1.551
C12-C3: 1.568

angle: value (degrees)
C2-C1-N13: 101.1
C1-C2-C3: 103.9
C2-C3-C4: 112.1
C2-C3-C9: 115.0
C2-C3-C12: 103.3
C4-C3-C9: 112.3
C4-C3-C12: 109.5
C9-C3-C12: 103.9
C3-C4-C5: 117.5
C4-C5-S6: 117.1
C5-S6-C7: 99.2
S6-C7-C8: 115.4
C7-C8-C9: 115.5
C8-C9-C10: 113.3

**C1C[C@@]23COCC[C@@H]2CC[C@@H]3CN1**

bond: length (Å)
C1-C2: 1.537
C2-C3: 1.524
C3-C4: 1.535
C4-O5: 1.417
O5-C6: 1.416
C6-C7: 1.518
C7-C8: 1.525
C8-C9: 1.550
C9-C10: 1.551
C10-C11: 1.528
C11-C12: 1.518
C12-N13: 1.465
N13-C1: 1.464
C8-C3: 1.537
C11-C3: 1.532

angle: value (degrees)
C2-C1-N13: 115.6
C1-C2-C3: 110.4
C2-C3-C4: 110.2
C2-C3-C8: 116.7
C2-C3-C11: 108.6
C4-C3-C8: 107.8
C4-C3-C11: 112.7
C8-C3-C11: 100.7
C3-C4-O5: 111.4
C4-O5-C6: 110.8
O5-C6-C7: 111.1
C6-C7-C8: 111.2
C7-C8-C9: 115.0
C7-C8-C3: 113.4